# Conformers of OC/N=C\Cc1ccccc1 (computed, gas phase, atoms numbered as in the SMILES, hydrogens last, ±0.4 kJ/mol)

conformer: shape, relative energy (kJ/mol)
1: H12-O1-C2-N3 22°; O1-C2-N3-C4 171°; N3-C4-C5-C6 -173°; C4-C5-C6-C7 -111°, 0.0
2: H12-O1-C2-N3 27°; O1-C2-N3-C4 164°; N3-C4-C5-C6 -133°; C4-C5-C6-C7 -107°, 0.7
3: H12-O1-C2-N3 30°; O1-C2-N3-C4 162°; N3-C4-C5-C6 101°; C4-C5-C6-C7 80°, 2.0
4: H12-O1-C2-N3 -59°; O1-C2-N3-C4 -71°; N3-C4-C5-C6 121°; C4-C5-C6-C7 88°, 3.4